Computed positions (Å) and forces (meV/Å, ±9), distorted molecules. Atoms in the order of the SMILES, hydrogens last

# COC(CSC)OC

Energy above the relaxed shape: 3607 meV

Positions:
C1 -0.640 -0.051 -2.313
O2 -1.110 -0.906 -1.475
C3 -0.412 -0.791 -0.231
C4 1.134 -0.940 -0.287
S5 1.917 -1.089 1.320
C6 2.086 0.498 1.896
O7 -0.666 0.480 0.455
C8 -2.040 0.744 0.921
H9 0.169 -0.143 -2.707
H10 -1.429 -0.106 -3.106
H11 -0.747 1.020 -1.962
H12 -0.849 -1.538 0.584
H13 1.610 0.055 -0.835
H14 1.296 -1.737 -0.854
H15 1.063 1.019 2.061
H16 2.689 1.223 1.176
H17 2.618 0.586 2.735
H18 -2.204 1.600 1.389
H19 -2.417 -0.166 1.487
H20 -2.725 0.492 -0.018

Forces:
C1 -10270 6650 -1089
O2 132 -3958 6176
C3 -1657 -160 3625
C4 -943 6453 764
S5 82 -2686 -521
C6 -2527 4943 -3922
O7 -386 582 -125
C8 -495 -8158 -5055
H9 9761 -1760 -4131
H10 935 439 -184
H11 336 -845 -86
H12 787 761 -2302
H13 -1203 -2506 1271
H14 1230 -3528 -2226
H15 1671 -858 -269
H16 -1256 -1516 960
H17 1955 -430 3495
H18 -99 3803 1697
H19 852 1135 355
H20 1097 1639 1570

# C/N=C(\Cc1ccc(Cl)cc1)C(F)(F)F

Energy above the relaxed shape: 614 meV

Positions:
C1 -1.478 -0.664 1.860
N2 -1.690 0.750 1.546
C3 -0.737 1.430 1.073
C4 0.705 0.909 0.795
C5 0.742 -0.145 -0.269
C6 0.027 -0.018 -1.508
C7 0.084 -0.980 -2.422
C8 0.921 -2.073 -2.218
Cl9 0.994 -3.295 -3.490
C10 1.594 -2.236 -1.091
C11 1.554 -1.301 -0.127
C12 -0.960 2.882 0.810
F13 -2.190 3.246 1.078
F14 -0.654 3.161 -0.498
F15 -0.125 3.647 1.521
H16 -2.171 -0.931 2.720
H17 -1.838 -1.236 0.938
H18 -0.478 -0.959 2.053
H19 1.149 0.583 1.694
H20 1.313 1.798 0.521
H21 -0.610 0.831 -1.631
H22 -0.464 -0.899 -3.392
H23 2.236 -3.102 -0.920
H24 2.161 -1.387 0.816

Forces:
C1 -2607 -365 -752
N2 -57 -200 220
C3 1461 -1249 331
C4 -941 1830 -1078
C5 543 -1014 -1150
C6 343 1477 3439
C7 -223 -1444 -3125
C8 -1745 -509 -2990
Cl9 38 398 494
C10 2412 -2453 1075
C11 -435 3124 2876
C12 309 372 -796
F13 -158 372 -304
F14 -579 -146 648
F15 12 -67 252
H16 989 292 -1085
H17 432 574 1273
H18 939 -127 291
H19 319 -686 1132
H20 -308 -548 -162
H21 -261 432 -204
H22 496 -92 1029
H23 -279 150 -311
H24 -702 -120 -1101

# CO[C@@H]1CC[C@H]([S@](C)=O)C1=O

Energy above the relaxed shape: 6320 meV

Positions:
C1 -1.785 -0.230 2.879
O2 -1.312 -1.049 1.606
C3 -1.230 -0.419 0.575
C4 -1.160 -1.395 -0.520
C5 -0.677 -0.492 -1.792
C6 0.379 0.506 -0.997
S7 2.016 -0.223 -1.149
C8 2.866 1.140 -0.716
O9 2.374 -0.547 -2.422
C10 -0.109 0.621 0.153
O11 0.474 1.175 1.335
H12 -2.711 0.090 2.792
H13 -1.714 -1.077 3.686
H14 -1.167 0.594 3.079
H15 -2.207 0.271 0.592
H16 -2.095 -1.845 -0.901
H17 -0.422 -2.146 -0.436
H18 -0.203 -0.923 -2.588
H19 -1.401 0.285 -2.214
H20 0.490 1.608 -1.500
H21 2.781 1.926 -1.468
H22 3.941 0.830 -0.645
H23 2.700 1.545 0.209

Forces:
C1 4660 -5676 387
O2 -145 -2883 12096
C3 -2422 6548 -7896
C4 -1095 1370 -5753
C5 -777 3312 3349
C6 2169 1740 -12998
S7 -2150 -1576 8406
C8 3707 1735 -1169
O9 1481 -1524 -8124
C10 -1009 1069 18852
O11 -2426 -1719 -6208
H12 -4632 1067 -1112
H13 -104 1957 -1464
H14 1290 658 24
H15 1203 -671 -1430
H16 227 25 937
H17 779 -745 722
H18 1176 -1547 -1835
H19 297 -1538 748
H20 -273 -2402 695
H21 0 -83 -147
H22 -737 145 -468
H23 -1218 737 2389

# O=C(CS)c1ccc(F)cc1

Energy above the relaxed shape: 1132 meV

Positions:
O1 -1.936 -0.837 -1.543
C2 -0.778 -0.836 -1.174
C3 0.248 -1.609 -1.973
S4 1.188 -0.504 -3.066
C5 -0.195 -0.070 0.086
C6 0.979 0.042 0.425
C7 1.320 0.748 1.571
C8 0.306 1.314 2.321
F9 0.628 1.993 3.430
C10 -1.030 1.208 1.971
C11 -1.354 0.508 0.821
H12 -0.271 -2.362 -2.558
H13 0.987 -2.091 -1.336
H14 0.125 -0.043 -3.734
H15 1.767 -0.387 -0.175
H16 2.347 0.867 1.882
H17 -1.786 1.667 2.590
H18 -2.382 0.405 0.506

Forces:
O1 576 367 740
C2 1410 225 448
C3 -111 -171 -165
S4 -28 17 21
C5 -14297 -1124 -3889
C6 9151 522 2069
C7 120 749 1205
C8 1094 -238 -213
F9 -57 41 50
C10 -904 -247 -518
C11 2622 14 402
H12 47 -36 -33
H13 -6 11 7
H14 -2 1 -3
H15 191 8 57
H16 -37 16 29
H17 7 37 56
H18 226 -192 -263

# C=CCN(C)/C=C/Cc1ccccc1

Energy above the relaxed shape: 154 meV

Positions:
C1 -3.121 2.830 -1.171
C2 -2.269 1.936 -0.672
C3 -2.479 0.451 -0.740
N4 -1.439 -0.247 -1.486
C5 -1.374 0.087 -2.890
C6 -0.231 -0.394 -0.818
C7 0.993 -0.405 -1.365
C8 2.260 -0.681 -0.593
C9 2.054 -0.830 0.888
C10 1.802 -2.079 1.453
C11 1.565 -2.210 2.817
C12 1.576 -1.088 3.638
C13 1.827 0.164 3.086
C14 2.062 0.288 1.722
H15 -2.945 3.807 -1.116
H16 -4.041 2.517 -1.649
H17 -1.348 2.269 -0.206
H18 -3.441 0.237 -1.208
H19 -2.496 0.029 0.265
H20 -2.385 0.143 -3.286
H21 -0.873 1.045 -3.077
H22 -0.834 -0.694 -3.424
H23 -0.345 -0.552 0.248
H24 1.117 -0.233 -2.427
H25 2.969 0.132 -0.774
H26 2.733 -1.586 -0.982
H27 1.789 -2.954 0.815
H28 1.372 -3.187 3.239
H29 1.394 -1.188 4.698
H30 1.843 1.041 3.718
H31 2.253 1.265 1.293

Forces:
C1 -680 -3678 -214
C2 -68 -89 -29
C3 22 28 -19
N4 12 -14 27
C5 45 -7 9
C6 -5 -6 -31
C7 7 0 -10
C8 -2 10 19
C9 -1 7 -2
C10 0 -7 -17
C11 -8 -11 27
C12 4 -16 -23
C13 3 -5 2
C14 4 36 -15
H15 693 3820 219
H16 11 -68 10
H17 22 13 9
H18 -15 5 2
H19 3 -17 21
H20 -29 4 -16
H21 -3 -2 -3
H22 -5 6 5
H23 -9 1 10
H24 0 3 -2
H25 2 0 -4
H26 1 -10 -4
H27 -1 7 9
H28 6 10 -5
H29 -4 -1 17
H30 -2 4 -3
H31 -1 -21 7

# C[S@@](=O)c1ccco1

Energy above the relaxed shape: 172 meV

Positions:
C1 1.251 1.227 -1.586
S2 1.234 -0.542 -1.264
O3 2.466 -0.867 -0.516
C4 -0.046 -0.492 -0.041
C5 -0.004 -0.848 1.265
C6 -1.347 -0.688 1.742
C7 -2.081 -0.261 0.687
O8 -1.298 -0.137 -0.425
H9 1.546 1.732 -0.669
H10 0.257 1.533 -1.907
H11 1.976 1.400 -2.377
H12 0.870 -1.180 1.795
H13 -1.712 -0.871 2.736
H14 -3.218 0.020 0.545

Forces:
C1 -9 6 10
S2 -36 7 1
O3 22 -9 9
C4 52 -20 10
C5 -33 12 -39
C6 -46 -4 46
C7 -2637 673 -409
O8 -139 32 8
H9 -3 -3 -10
H10 4 -2 -4
H11 7 1 5
H12 8 -1 12
H13 -8 2 14
H14 2818 -696 347